Calculated electron affinities of radicals (gas phase, 298.15 K, ±0.03 eV)

radical: anion | electron affinity (eV)
- [O]Cc1ccc(-c2ccccc2)cc1F: [O-]Cc1ccc(-c2ccccc2)cc1F | 2.339
- [S]c1ccc(C2CC2)c(-c2ccccc2)c1: [S-]c1ccc(C2CC2)c(-c2ccccc2)c1 | 2.429
- O=Cc1ccc([S])cc1C1CC1: O=Cc1ccc([S-])cc1C1CC1 | 2.895